## Calculated reaction enthalpies from bond strengths (gas phase, 298.15 K, bond dissociation enthalpies in kJ/mol, machine-learned potential, ±2 kJ/mol)

NC(CC=O)c1ccc(F)cc1 + methane (C) -> CC(N)c1ccc(F)cc1 + acetaldehyde (CC=O)
Broken: C-C in NC(CC=O)c1ccc(F)cc1 278, C-H in methane (C) 438
Formed: C-C in CC(N)c1ccc(F)cc1 302, C-H in acetaldehyde (CC=O) 399
ΔH = 716 - 701 = 15 kJ/mol

CC(CCS(C)(=O)=O)C(N)=O + hydrogen bromide (Br) -> CS(=O)(=O)CCC(Br)C(N)=O + methane (C)
Broken: C-C in CC(CCS(C)(=O)=O)C(N)=O 357, Br-H in hydrogen bromide (Br) 365
Formed: C-Br in CS(=O)(=O)CCC(Br)C(N)=O 262, C-H in methane (C) 438
ΔH = 722 - 700 = 22 kJ/mol

CC(=O)C(C)(C)CS + chloromethane (CCl) -> methane (C) + CC(C)(CS)C(=O)CCl
Broken: H-C in CC(=O)C(C)(C)CS 404, C-Cl in chloromethane (CCl) 350
Formed: H-C in methane (C) 438, C-Cl in CC(C)(CS)C(=O)CCl 312
ΔH = 754 - 750 = 4 kJ/mol

CC(=O)CC=NCCc1ccccc1 + hydrogen ([H][H]) -> acetone (CC(C)=O) + C=NCCc1ccccc1
Broken: C-C in CC(=O)CC=NCCc1ccccc1 358, H-H in hydrogen ([H][H]) 435
Formed: C-H in acetone (CC(C)=O) 403, C-H in C=NCCc1ccccc1 408
ΔH = 793 - 811 = -18 kJ/mol